Relaxed molecules, calculated positions (nm). Atoms in the order of the SMILES, hydrogens last

atom x y z
C1 -0.0633 -0.1982 -0.0726
C2 -0.0676 -0.0619 -0.1409
C3 -0.1168 -0.0753 -0.2846
C4 -0.1528 0.0411 -0.0639
C5 -0.2885 -0.0184 -0.0297
O6 -0.3792 -0.0444 -0.1046
N7 -0.2893 -0.0437 0.1066
C8 -0.1774 0.0010 0.1741
O9 -0.1547 -0.0189 0.2908
C10 -0.0973 0.0837 0.0746
C11 0.0525 0.0839 0.0904
C12 0.1214 -0.0080 0.1691
C13 0.2601 -0.0048 0.1760
C14 0.3314 0.0910 0.1041
C15 0.4747 0.0940 0.1110
N16 0.5903 0.0963 0.1164
C17 0.2634 0.1846 0.0259
C18 0.1250 0.1804 0.0200
H19 -0.0285 -0.1920 0.0306
H20 0.0047 -0.2642 -0.1262
H21 -0.1618 -0.2451 -0.0728
H22 0.0339 -0.0216 -0.1432
H23 -0.0539 -0.1454 -0.3392
H24 -0.1136 0.0207 -0.3363
H25 -0.2194 -0.1116 -0.2873
H26 -0.1683 0.1277 -0.1283
H27 -0.3648 -0.0921 0.1525
H28 -0.1320 0.1860 0.0926
H29 0.0671 -0.0810 0.2273
H30 0.3133 -0.0761 0.2374
H31 0.3187 0.2592 -0.0290
H32 0.0724 0.2532 -0.0406

Bonds of each atom but hydrogen, with their lengths:
C1: C2 0.1525, H19 0.1091, H20 0.1089, H21 0.1091
C2: C1 0.1525, C3 0.1525, C4 0.1543, H22 0.1092
C3: C2 0.1525, H23 0.1089, H24 0.1091, H25 0.1089
C4: C2 0.1543, C5 0.1521, C10 0.1552, H26 0.1090
C5: C4 0.1521, O6 0.1205, N7 0.1386
O6: C5 0.1205
N7: C5 0.1386, C8 0.1381, H27 0.1007
C8: N7 0.1381, O9 0.1205, C10 0.1522
O9: C8 0.1205
C10: C4 0.1552, C8 0.1522, C11 0.1506, H28 0.1095
C11: C10 0.1506, C12 0.1392, C18 0.1397
C12: C11 0.1392, C13 0.1389, H29 0.1080
C13: C12 0.1389, C14 0.1394, H30 0.1081
C14: C13 0.1394, C15 0.1435, C17 0.1396
C15: C14 0.1435, N16 0.1157
N16: C15 0.1157
C17: C14 0.1396, C18 0.1386, H31 0.1079
C18: C11 0.1397, C17 0.1386, H32 0.1083

Double bonds: C5=O6, C8=O9
Triple bond: C15#N16
Aromatic bonds: C11:C12, C11:C18, C12:C13, C13:C14, C14:C17, C17:C18

SMILES: CC(C)[C@H]1C(=O)NC(=O)[C@H]1c1ccc(C#N)cc1

atom x y z
C1 0.0279 -0.2942 0.0336
C2 0.1142 -0.1769 -0.0007
O3 0.2299 -0.1644 0.0321
C4 0.0491 -0.0667 -0.0850
O5 -0.0507 -0.0899 -0.1494
C6 0.1196 0.0665 -0.0880
C7 0.0259 0.1846 -0.1012
O8 0.0562 0.2814 -0.1667
C9 -0.1090 0.1815 -0.0308
C10 -0.1072 0.1252 0.1084
O11 -0.0430 0.0297 0.1449
O12 -0.1884 0.1930 0.1906
H13 -0.0495 -0.2606 0.1027
H14 0.0882 -0.3716 0.0800
H15 -0.0224 -0.3313 -0.0554
H16 0.1880 0.0691 -0.1728
H17 0.1794 0.0778 0.0023
H18 -0.1736 0.1160 -0.0898
H19 -0.1508 0.2816 -0.0316
H20 -0.1837 0.1492 0.2767

Bonds of each atom but hydrogen, with their lengths:
C1: C2 0.1496, H13 0.1091, H14 0.1085, H15 0.1088
C2: C1 0.1496, O3 0.1209, C4 0.1533
O3: C2 0.1209
C4: C2 0.1533, O5 0.1210, C6 0.1507
O5: C4 0.1210
C6: C4 0.1507, C7 0.1513, H16 0.1090, H17 0.1089
C7: C6 0.1513, O8 0.1207, C9 0.1522
O8: C7 0.1207
C9: C7 0.1522, C10 0.1502, H18 0.1093, H19 0.1085
C10: C9 0.1502, O11 0.1207, O12 0.1340
O11: C10 0.1207
O12: C10 0.1340, H20 0.0967

Double bonds: C2=O3, C4=O5, C7=O8, C10=O11

SMILES: CC(=O)C(=O)CC(=O)CC(=O)O